Conformers, calculated (gas phase, atoms numbered as in the SMILES, hydrogens last, ±0.1 kcal/mol)

**F/C=C/[C@H]1C[C@@H]1[SiH3]**

conformer,shape,ΔE (kcal/mol)
1,C2-C3-C4-C5 -98°,0.00
2,C2-C3-C4-C5 27°,0.00

16
F/C=C/[C@H]1C[C@@H]1[SiH3] conformer 1, 0.00 kcal/mol
F 2.100 -1.854 -2.559
C 1.502 -1.211 -1.542
C 0.587 -0.279 -1.759
C -0.112 0.443 -0.673
C -1.473 -0.004 -0.233
C -0.288 -0.175 0.697
Si -0.153 0.890 2.202
H 1.857 -1.543 -0.578
H 0.339 -0.028 -2.783
H 0.032 1.518 -0.689
H -2.206 0.755 0.002
H -1.867 -0.899 -0.691
H 0.056 -1.198 0.787
H 1.252 1.033 2.636
H -0.690 2.224 1.861
H -0.936 0.329 3.321

16
F/C=C/[C@H]1C[C@@H]1[SiH3] conformer 2, 0.00 kcal/mol
F 0.476 3.774 -0.967
C -0.113 2.595 -0.703
C 0.421 1.731 0.147
C -0.186 0.417 0.450
C -1.049 -0.293 -0.542
C 0.339 -0.827 -0.250
Si 0.542 -2.392 0.711
H -1.033 2.461 -1.252
H 1.343 2.002 0.646
H -0.456 0.277 1.491
H -1.898 -0.846 -0.164
H -1.203 0.166 -1.506
H 1.066 -0.615 -1.025
H 1.837 -2.418 1.422
H -0.551 -2.453 1.705
H 0.464 -3.580 -0.163

**F/C=C\[C@H]1C[C@H]1[SiH3]**

conformer,shape,ΔE (kcal/mol)
1,C2-C3-C4-C5 150°,0.00
2,C2-C3-C4-C5 31°,1.46

16
F/C=C\[C@H]1C[C@H]1[SiH3] conformer 1, 0.00 kcal/mol
F 1.285 1.036 -2.884
C 1.048 1.664 -1.716
C 0.723 0.994 -0.619
C 0.592 -0.470 -0.535
C 0.891 -1.171 0.757
C -0.538 -1.101 0.270
Si -1.800 -0.100 1.185
H 1.158 2.734 -1.792
H 0.558 1.587 0.271
H 0.860 -0.999 -1.438
H 1.163 -0.550 1.600
H 1.401 -2.121 0.710
H -0.911 -2.022 -0.163
H -2.543 -0.972 2.117
H -2.764 0.539 0.268
H -1.122 0.953 1.970

16
F/C=C\[C@H]1C[C@H]1[SiH3] conformer 2, 1.46 kcal/mol
F 1.168 2.472 0.175
C 1.852 1.357 -0.127
C 1.477 0.147 0.269
C 0.285 -0.207 1.073
C -0.990 0.566 1.002
C -0.934 -0.823 0.398
Si -1.032 -1.029 -1.440
H 2.726 1.564 -0.726
H 2.135 -0.657 -0.036
H 0.519 -0.643 2.036
H -1.551 0.694 1.916
H -1.029 1.405 0.324
H -1.419 -1.596 0.982
H -2.418 -1.363 -1.824
H -0.148 -2.116 -1.913
H -0.641 0.228 -2.109

**C=Cc1cnccc1OC(C)=O**

conformer,shape,ΔE (kcal/mol)
1,C1-C2-C3-C4 29°; C7-C8-O9-C10 -86°; C8-O9-C10-C11 -179°,0.00
2,C1-C2-C3-C4 -27°; C7-C8-O9-C10 -51°; C8-O9-C10-C11 180°,0.08
3,C1-C2-C3-C4 -27°; C7-C8-O9-C10 -77°; C8-O9-C10-C11 179°,0.22
4,C1-C2-C3-C4 154°; C7-C8-O9-C10 101°; C8-O9-C10-C11 177°,0.35
5,C1-C2-C3-C4 -168°; C7-C8-O9-C10 -62°; C8-O9-C10-C11 180°,0.44

**CC(=O)[C@H](Cl)CC(F)(F)F**

conformer,shape,ΔE (kcal/mol)
1,C1-C2-C4-Cl5 -81°; C2-C4-C6-C7 -84°; C4-C6-C7-F8 -67°,0.00
2,C1-C2-C4-Cl5 -63°; C2-C4-C6-C7 -163°; C4-C6-C7-F8 173°,0.43
3,C1-C2-C4-Cl5 70°; C2-C4-C6-C7 -68°; C4-C6-C7-F8 61°,0.99
4,C1-C2-C4-Cl5 0°; C2-C4-C6-C7 70°; C4-C6-C7-F8 -41°,1.47
5,C1-C2-C4-Cl5 22°; C2-C4-C6-C7 -168°; C4-C6-C7-F8 -73°,1.54

16
CC(=O)[C@H](Cl)CC(F)(F)F conformer 1, 0.00 kcal/mol
C 0.214 -0.019 2.414
C -0.292 0.511 1.106
O -1.370 1.034 0.968
C 0.660 0.368 -0.090
Cl 1.817 1.729 0.056
C -0.052 0.439 -1.426
C -0.625 -0.900 -1.811
F 0.347 -1.793 -2.056
F -1.369 -0.809 -2.914
F -1.392 -1.423 -0.846
H -0.452 0.278 3.217
H 0.257 -1.108 2.357
H 1.225 0.341 2.604
H 1.256 -0.537 0.002
H -0.863 1.161 -1.370
H 0.639 0.729 -2.212

16
CC(=O)[C@H](Cl)CC(F)(F)F conformer 2, 0.43 kcal/mol
C -2.061 1.469 0.808
C -0.998 0.422 0.978
O -0.757 -0.107 2.036
C -0.180 0.058 -0.266
Cl -1.313 -0.628 -1.472
C 0.939 -0.906 0.068
C 2.012 -0.982 -0.984
F 3.034 -1.730 -0.554
F 2.504 0.235 -1.269
F 1.590 -1.512 -2.133
H -1.616 2.380 0.406
H -2.521 1.673 1.769
H -2.811 1.133 0.095
H 0.210 0.972 -0.713
H 1.418 -0.570 0.986
H 0.551 -1.906 0.246

16
CC(=O)[C@H](Cl)CC(F)(F)F conformer 3, 0.99 kcal/mol
C 0.114 -1.060 1.744
C 1.026 -0.799 0.577
O 1.815 -1.613 0.162
C 0.943 0.567 -0.108
Cl 1.618 1.767 1.037
C -0.455 1.021 -0.499
C -1.046 0.187 -1.608
F -1.172 -1.099 -1.254
F -2.261 0.630 -1.937
F -0.291 0.223 -2.709
H 0.012 -0.180 2.375
H 0.504 -1.894 2.319
H -0.872 -1.328 1.365
H 1.610 0.547 -0.965
H -0.416 2.049 -0.853
H -1.132 0.981 0.353

16
CC(=O)[C@H](Cl)CC(F)(F)F conformer 4, 1.47 kcal/mol
C -1.189 1.367 1.379
C 0.159 0.888 0.940
O 1.061 0.651 1.709
C 0.476 0.710 -0.555
Cl -0.880 1.125 -1.636
C 1.046 -0.672 -0.841
C 0.066 -1.814 -0.710
F -0.735 -1.666 0.357
F 0.720 -2.971 -0.558
F -0.722 -1.948 -1.778
H -1.201 1.430 2.462
H -1.404 2.340 0.939
H -1.959 0.682 1.027
H 1.256 1.437 -0.773
H 1.466 -0.714 -1.843
H 1.841 -0.845 -0.117

**O=C(O)C1(F)CCCC1**

conformer,shape,ΔE (kcal/mol)
1,O1-C2-O3-H10 180°; O1-C2-C4-F5 -179°,0.00
2,O1-C2-O3-H10 0°; O1-C2-C4-F5 179°,0.60
3,O1-C2-O3-H10 0°; O1-C2-C4-F5 177°,0.60
4,O1-C2-O3-H10 0°; O1-C2-C4-F5 -2°,1.10
5,O1-C2-O3-H10 -179°; O1-C2-C4-F5 6°,7.18

18
O=C(O)C1(F)CCCC1 conformer 1, 0.00 kcal/mol
O 1.508 2.045 -0.867
C 0.921 1.177 -1.448
O 0.905 1.090 -2.783
C 0.136 0.109 -0.700
F -0.416 -0.771 -1.657
C -1.008 0.676 0.126
C -1.265 -0.425 1.151
C 0.152 -0.828 1.566
C 0.990 -0.709 0.277
H 0.381 0.316 -3.024
H -1.859 0.934 -0.501
H -0.645 1.578 0.621
H -1.776 -1.262 0.672
H -1.876 -0.090 1.986
H 0.525 -0.124 2.310
H 0.201 -1.824 2.000
H 1.184 -1.677 -0.181
H 1.942 -0.215 0.452

18
O=C(O)C1(F)CCCC1 conformer 2, 0.60 kcal/mol
O -1.387 -0.720 2.053
C -0.258 -0.312 1.952
O 0.572 -0.163 2.991
C 0.348 0.073 0.619
F 1.644 0.536 0.813
C -0.463 1.160 -0.108
C -0.562 0.698 -1.575
C 0.485 -0.410 -1.708
C 0.403 -1.102 -0.351
H 0.073 -0.442 3.770
H -1.442 1.278 0.348
H 0.080 2.098 -0.003
H -1.552 0.281 -1.759
H -0.412 1.514 -2.278
H 1.479 0.017 -1.843
H 0.288 -1.085 -2.539
H -0.532 -1.657 -0.265
H 1.235 -1.763 -0.117

18
O=C(O)C1(F)CCCC1 conformer 3, 0.60 kcal/mol
O 2.160 -0.854 -1.188
C 1.960 0.055 -0.425
O 2.907 0.917 -0.035
C 0.594 0.335 0.165
F 0.678 1.399 1.055
C 0.001 -0.875 0.899
C -1.505 -0.877 0.556
C -1.755 0.445 -0.181
C -0.434 0.692 -0.902
H 3.715 0.641 -0.486
H 0.193 -0.752 1.963
H 0.489 -1.787 0.566
H -2.128 -0.984 1.441
H -1.729 -1.713 -0.105
H -1.937 1.249 0.531
H -2.603 0.397 -0.861
H -0.314 0.001 -1.737
H -0.291 1.711 -1.257

18
O=C(O)C1(F)CCCC1 conformer 4, 1.10 kcal/mol
O 0.899 -2.564 1.556
C 0.650 -1.408 1.369
O 0.759 -0.460 2.327
C 0.176 -0.799 0.066
F 0.131 -1.824 -0.865
C 1.086 0.293 -0.484
C 0.171 1.029 -1.459
C -1.140 1.139 -0.675
C -1.221 -0.159 0.154
H 1.060 -0.918 3.122
H 1.979 -0.138 -0.931
H 1.379 0.955 0.331
H 0.031 0.426 -2.356
H 0.568 1.997 -1.759
H -1.093 1.999 -0.007
H -2.006 1.271 -1.319
H -1.930 -0.875 -0.258
H -1.500 0.036 1.186

**BC[N+](=O)[O-]**

conformer,shape,ΔE (kcal/mol)
1,H6-B1-C2-N3 0°; B1-C2-N3-O4 -90°,0.00
2,H6-B1-C2-N3 -87°; B1-C2-N3-O4 -90°,5.62

9
BC[N+](=O)[O-] conformer 1, 0.00 kcal/mol
B -0.614 0.829 0.810
C 0.332 0.320 -0.324
N 0.285 -1.153 -0.487
O 1.078 -1.814 0.165
O -0.573 -1.606 -1.228
H -1.278 0.077 1.440
H -0.641 1.998 1.013
H 1.366 0.590 -0.108
H 0.045 0.759 -1.280

9
BC[N+](=O)[O-] conformer 2, 5.62 kcal/mol
B 0.564 -0.769 -0.880
C 0.461 0.117 0.440
N -0.943 0.643 0.469
O -1.150 1.709 -0.088
O -1.788 -0.050 1.012
H 0.251 -1.911 -0.838
H 0.922 -0.269 -1.893
H 1.104 0.990 0.427
H 0.580 -0.459 1.351